Conformers (calculated, isolated molecules, atoms numbered as in the SMILES, hydrogens last, ±0.4 kJ/mol):

CSC1=C[C@H](CCO)C1

conformer	shape	ΔE (kJ/mol)
1	C1-S2-C3-C4 0°; C4-C5-C6-C7 -173°; C5-C6-C7-O8 -65°; C6-C7-O8-H19 178°	0.00
2	C1-S2-C3-C4 1°; C4-C5-C6-C7 71°; C5-C6-C7-O8 63°; C6-C7-O8-H19 180°	0.10
3	C1-S2-C3-C4 0°; C4-C5-C6-C7 -179°; C5-C6-C7-O8 63°; C6-C7-O8-H19 179°	0.90
4	C1-S2-C3-C4 -1°; C4-C5-C6-C7 73°; C5-C6-C7-O8 -63°; C6-C7-O8-H19 -59°	0.92
5	C1-S2-C3-C4 1°; C4-C5-C6-C7 -180°; C5-C6-C7-O8 64°; C6-C7-O8-H19 -65°	1.84

O[C@]12N[C@H](/C=C/c3nn[nH]n3)C[C@H]1CCO2

conformer	shape	ΔE (kJ/mol)
1	H17-O1-C2-N3 32°; N3-C4-C5-C6 130°; C5-C6-C7-N8 0°	0.00
2	H17-O1-C2-N3 -61°; N3-C4-C5-C6 -7°; C5-C6-C7-N8 0°	1.35
3	H17-O1-C2-N3 -58°; N3-C4-C5-C6 -7°; C5-C6-C7-N8 -177°	3.91
4	H17-O1-C2-N3 -69°; N3-C4-C5-C6 -130°; C5-C6-C7-N8 1°	6.21
5	H17-O1-C2-N3 -68°; N3-C4-C5-C6 -130°; C5-C6-C7-N8 -179°	7.37

O[C@]12N[C@H](/C=C/c3nn[nH]n3)C[C@@H]1CCO2

conformer	shape	ΔE (kJ/mol)
1	H17-O1-C2-N3 -44°; N3-C4-C5-C6 4°; C5-C6-C7-N8 -1°	0.00
2	H17-O1-C2-N3 -103°; N3-C4-C5-C6 121°; C5-C6-C7-N8 1°	1.23
3	H17-O1-C2-N3 -105°; N3-C4-C5-C6 120°; C5-C6-C7-N8 -180°	2.77
4	H17-O1-C2-N3 -44°; N3-C4-C5-C6 -138°; C5-C6-C7-N8 1°	6.26

O[C@]12N[C@@H](/C=C/c3nn[nH]n3)C[C@H]1CCO2

conformer	shape	ΔE (kJ/mol)
1	H17-O1-C2-N3 -49°; N3-C4-C5-C6 -8°; C5-C6-C7-N8 0°	0.00
2	H17-O1-C2-N3 -47°; N3-C4-C5-C6 -124°; C5-C6-C7-N8 2°	1.43
3	H17-O1-C2-N3 -49°; N3-C4-C5-C6 130°; C5-C6-C7-N8 1°	2.03
4	H17-O1-C2-N3 -41°; N3-C4-C5-C6 7°; C5-C6-C7-N8 0°	3.31
5	H17-O1-C2-N3 -48°; N3-C4-C5-C6 -124°; C5-C6-C7-N8 -178°	3.66

O=C(N[C@H]1COCCc2c[nH]cc21)c1ccncn1

conformer	shape	ΔE (kJ/mol)
1	O1-C2-N3-C4 -5°; C2-N3-C4-C5 153°; O1-C2-C14-C15 -3°	0.00
2	O1-C2-N3-C4 4°; C2-N3-C4-C5 76°; O1-C2-C14-C15 0°	5.02
3	O1-C2-N3-C4 1°; C2-N3-C4-C5 87°; O1-C2-C14-C15 -1°	7.29
4	O1-C2-N3-C4 3°; C2-N3-C4-C5 -54°; O1-C2-C14-C15 2°	15.64

C[C@H]1CCSCS[C@H]([C@@H](O)[C@@H]2CCSC2)C1

conformer	shape	ΔE (kJ/mol)
1	S7-C8-C9-O10 -67°; C8-C9-O10-H29 51°; C8-C9-C11-C12 166°	0.00
2	S7-C8-C9-O10 -60°; C8-C9-O10-H29 69°; C8-C9-C11-C12 173°	4.44
3	S7-C8-C9-O10 -45°; C8-C9-O10-H29 57°; C8-C9-C11-C12 -73°	5.68
4	S7-C8-C9-O10 63°; C8-C9-O10-H29 -48°; C8-C9-C11-C12 -159°	6.89
5	S7-C8-C9-O10 52°; C8-C9-O10-H29 -40°; C8-C9-C11-C12 -60°	10.00